Bond strengths (calculated, gas phase, 298.15 K, machine-learned potential, ±0.02 eV)

C1CC2NCSCC2N1:

bond,radicals formed,bond dissociation enthalpy (eV)
C-H,C1CC2NCSC[C]2N1 + [H] (hydrogen atom),3.845
C-H,[CH]1CC2NCSCC2N1 + [H] (hydrogen atom),3.851
C-H,[CH]1NC2CCNC2CS1 + [H] (hydrogen atom),3.897
N-H,C1CC2NCSCC2[N]1 + [H] (hydrogen atom),3.980
C-H,C1C[C]2NCSCC2N1 + [H] (hydrogen atom),4.003
C-H,[CH]1SCNC2CCNC12 + [H] (hydrogen atom),4.015
N-H,C1CC2[N]CSCC2N1 + [H] (hydrogen atom),4.028
C-H,[CH]1CNC2CSCNC12 + [H] (hydrogen atom),4.185

C1CC2NSCC12:

bond,radicals formed,bond dissociation enthalpy (eV)
N-H,C1CC2[N]SCC12 + [H] (hydrogen atom),3.484
C-H,[CH]1SNC2CCC12 + [H] (hydrogen atom),3.985
C-H,[CH]1CC2NSCC12 + [H] (hydrogen atom),4.327
C-H,[CH]1CC2CSNC12 + [H] (hydrogen atom),4.333
C-H,C1CC2NSC[C]12 + [H] (hydrogen atom),4.372
C-H,C1CC2CSN[C]12 + [H] (hydrogen atom),4.401

C1CC2OCC2S1:

bond,radicals formed,bond dissociation enthalpy (eV)
C-H,[CH]1CC2OCC2S1 + [H] (hydrogen atom),4.068
C-H,[CH]1OC2CCSC12 + [H] (hydrogen atom),4.104
C-H,C1C[C]2OCC2S1 + [H] (hydrogen atom),4.264
C-H,[CH]1CSC2COC12 + [H] (hydrogen atom),4.363
C-H,C1CC2OC[C]2S1 + [H] (hydrogen atom),4.392

C1CC2OCCC2CN1:

bond,radicals formed,bond dissociation enthalpy (eV)
C-H,[CH]1NCCC2OCCC12 + [H] (hydrogen atom),3.970
C-H,[CH]1CC2CNCCC2O1 + [H] (hydrogen atom),4.045
C-H,[CH]1CC2OCCC2CN1 + [H] (hydrogen atom),4.049
C-H,C1C[C]2OCCC2CN1 + [H] (hydrogen atom),4.063
N-H,C1CC2OCCC2C[N]1 + [H] (hydrogen atom),4.124
C-H,[CH]1COC2CCNCC12 + [H] (hydrogen atom),4.279
C-H,C1CC2OCC[C]2CN1 + [H] (hydrogen atom),4.287
C-H,[CH]1CNCC2CCOC12 + [H] (hydrogen atom),4.382

C1CC2OCCC2N1:

bond,radicals formed,bond dissociation enthalpy (eV)
C-H,[CH]1CC2OCCC2N1 + [H] (hydrogen atom),4.046
N-H,C1CC2OCCC2[N]1 + [H] (hydrogen atom),4.050
C-H,[CH]1CC2NCCC2O1 + [H] (hydrogen atom),4.089
C-H,C1CC2OCC[C]2N1 + [H] (hydrogen atom),4.099
C-H,C1C[C]2OCCC2N1 + [H] (hydrogen atom),4.191
C-H,[CH]1CNC2CCOC12 + [H] (hydrogen atom),4.328
C-H,[CH]1COC2CCNC12 + [H] (hydrogen atom),4.329

C1CC2OCOC2C1:

bond,radicals formed,bond dissociation enthalpy (eV)
C-H,[CH]1OC2CCCC2O1 + [H] (hydrogen atom),4.077
C-H,C1C[C]2OCOC2C1 + [H] (hydrogen atom),4.251
C-H,[CH]1CCC2OCOC12 + [H] (hydrogen atom),4.331
C-H,[CH]1CC2OCOC2C1 + [H] (hydrogen atom),4.342